Bond lengths and angles (calculated, isolated molecules, atoms numbered as in the SMILES, hydrogens last):

COc1ccc([C@H](Cl)CC(N)=O)cc1

bond,length (Å)
C1-O2,1.415
O2-C3,1.358
C3:C4,1.390
C4:C5,1.396
C5:C6,1.387
C6-C7,1.501
C7-Cl8,1.799
C7-C9,1.525
C9-C10,1.517
C10-N11,1.357
C10=O12,1.216
C6:C13,1.399
C13:C14,1.382
C14:C3,1.398
C1-H15,1.091
C1-H16,1.091
C1-H17,1.085
C4-H18,1.079
C5-H19,1.082
C7-H20,1.086
C9-H21,1.089
C9-H22,1.090
N11-H23,1.004
N11-H24,1.001
C13-H25,1.082
C14-H26,1.081

angle,value (degrees)
C1-O2-C3,116.9
O2-C3-C4,124.6
O2-C3-C14,115.6
C4-C3-C14,119.8
C3-C4-C5,119.4
C4-C5-C6,121.3
C5-C6-C7,119.6
C5-C6-C13,118.6
C7-C6-C13,121.6
C6-C7-Cl8,111.4
C6-C7-C9,112.1
Cl8-C7-C9,108.4
C7-C9-C10,108.7
C9-C10-N11,115.9

O=C(/C=C(/O)C1CC1)CCF

bond,length (Å)
O1=C2,1.222
C2-C3,1.462
C3=C4,1.353
C4-O5,1.354
C4-C6,1.463
C6-C7,1.515
C7-C8,1.490
C2-C9,1.516
C9-C10,1.508
C10-F11,1.391
C8-C6,1.515
C3-H12,1.085
O5-H13,0.961
C6-H14,1.075
C7-H15,1.078
C7-H16,1.078
C8-H17,1.078
C8-H18,1.078
C9-H19,1.092
C9-H20,1.092
C10-H21,1.087
C10-H22,1.087

angle,value (degrees)
O1-C2-C3,125.3
O1-C2-C9,120.0
C3-C2-C9,114.7
C2-C3-C4,126.2
C3-C4-O5,120.9
C3-C4-C6,126.5
O5-C4-C6,112.5
C4-C6-C7,118.8
C4-C6-C8,118.7
C7-C6-C8,58.9
C6-C7-C8,60.5
C7-C8-C6,60.5
C2-C9-C10,111.8
C9-C10-F11,108.7

C#CCOC(=S)Cc1ccncc1

bond,length (Å)
C1#C2,1.203
C2-C3,1.455
C3-O4,1.436
O4-C5,1.333
C5=S6,1.628
C5-C7,1.508
C7-C8,1.509
C8:C9,1.391
C9:C10,1.389
C10:N11,1.335
N11:C12,1.335
C12:C13,1.390
C13:C8,1.391
C1-H14,1.062
C3-H15,1.089
C3-H16,1.090
C7-H17,1.090
C7-H18,1.086
C9-H19,1.081
C10-H20,1.082
C12-H21,1.082
C13-H22,1.082

angle,value (degrees)
C1-C2-C3,178.5
C2-C3-O4,107.7
C3-O4-C5,117.3
O4-C5-S6,125.8
O4-C5-C7,109.4
S6-C5-C7,124.7
C5-C7-C8,109.7
C7-C8-C9,121.4
C7-C8-C13,120.9
C9-C8-C13,117.7
C8-C9-C10,118.9
C9-C10-N11,123.9
C10-N11-C12,116.7
N11-C12-C13,123.8

CCc1nnc(NO)c(NC(=O)N(C#N)c2noc(C#N)n2)n1

bond,length (Å)
C1-C2,1.527
C2-C3,1.495
C3:N4,1.320
N4:N5,1.337
N5:C6,1.322
C6-N7,1.375
N7-O8,1.408
C6:C9,1.421
C9-N10,1.405
N10-C11,1.352
C11=O12,1.205
C11-N13,1.437
N13-C14,1.358
C14#N15,1.156
N13-C16,1.387
C16:N17,1.309
N17:O18,1.389
O18:C19,1.334
C19-C20,1.426
C20#N21,1.156
C19:N22,1.293
C9:N23,1.303
N23:C3,1.355
N22:C16,1.367
C1-H24,1.089
C1-H25,1.088
C1-H26,1.089
C2-H27,1.091
C2-H28,1.087
N7-H29,1.014
O8-H30,0.975
N10-H31,1.014

angle,value (degrees)
C1-C2-C3,111.5
C2-C3-N4,118.3
C2-C3-N23,117.2
N4-C3-N23,124.5
C3-N4-N5,118.2
N4-N5-C6,120.8
N5-C6-N7,117.1
N5-C6-C9,119.1
N7-C6-C9,123.5
C6-N7-O8,113.6
C6-C9-N10,124.7
C6-C9-N23,120.2
N10-C9-N23,114.8
C9-N10-C11,124.3

CC(C)(C)C/C=N/CC=O

bond,length (Å)
C1-C2,1.526
C2-C3,1.527
C2-C4,1.526
C2-C5,1.542
C5-C6,1.493
C6=N7,1.270
N7-C8,1.448
C8-C9,1.511
C9=O10,1.206
C1-H11,1.091
C1-H12,1.091
C1-H13,1.090
C3-H14,1.090
C3-H15,1.091
C3-H16,1.091
C4-H17,1.091
C4-H18,1.091
C4-H19,1.091
C5-H20,1.094
C5-H21,1.090
C6-H22,1.096
C8-H23,1.095
C8-H24,1.094
C9-H25,1.103

angle,value (degrees)
C1-C2-C3,109.7
C1-C2-C4,109.4
C1-C2-C5,110.0
C3-C2-C4,109.1
C3-C2-C5,110.8
C4-C2-C5,107.8
C2-C5-C6,114.2
C5-C6-N7,121.7
C6-N7-C8,116.9
N7-C8-C9,109.7
C8-C9-O10,123.4